# Bonds broken and formed (computed, gas phase, 298.15 K, bond dissociation enthalpies in kJ/mol, machine-learned potential, ±2 kJ/mol)

OC(Nc1ccccc1)c1ccccc1 + CCl → Cc1ccccc1 + OC(Cl)Nc1ccccc1: ΔH -13.2 kJ/mol
  broken: C-C in OC(Nc1ccccc1)c1ccccc1 409.9, C-Cl in CCl 349.7
  formed: C-C in Cc1ccccc1 431.1, C-Cl in OC(Cl)Nc1ccccc1 341.7

OCc1cccc(Cl)c1 + S → OCc1cc(Cl)ccc1S + [H][H]: ΔH 44.8 kJ/mol
  broken: C-H in OCc1cccc(Cl)c1 474.2, S-H in S 380.5
  formed: C-S in OCc1cc(Cl)ccc1S 374.5, H-H in [H][H] 435.4